Computed proton affinities (gas phase, 298.15 K, from a machine-learned potential, ±1.8 kJ/mol)

COC[SiH2]C(C)=O

ion formed,atom,proton affinity (kJ/mol)
COC[SiH2]C(C)=[OH+],O,888

COC[SiH2]C(N)=O

ion formed,atom,proton affinity (kJ/mol)
COC[SiH2]C(N)=[OH+],O,923